## Enthalpies of isomers, calculated (gas phase, 298.15 K)

### C8H14OS (±0.8 kJ/mol)

isomer: ΔH relative to the lowest isomer listed (kJ/mol)
CO[C@H]1C=CCC[C@@H]1SC: 0.0
CO[C@H]1C=CCC[C@H]1SC: 3.5

### C8H19N3OS (±2 kJ/mol)

NC[C@H]1CC[C@@](CO)(NN)CSC1: 103.7
NC[C@]1(CCO)[C@@H](N)CCS[C@@H]1N: 0.0